Acidities of COOCCCC[N+](=O)[O-], computed (gas phase, 298.15 K, machine-learned potential, ±0.5 kcal/mol)

ion formed: atom; deprotonation enthalpy (kcal/mol)
COOCCC[CH-][N+](=O)[O-]: C; 352.8